Vibrations, calculated (isolated molecules, harmonic)

COCCC(=N)C=O, C5H9NO2

Frequencies (harmonic, cm-1): 27, 90, 133, 150, 206, 228, 247, 304, 436, 446, 564, 658, 775, 838, 922, 1008, 1043, 1058, 1110, 1118, 1167, 1188, 1214, 1254, 1293, 1349, 1371, 1425, 1447, 1468, 1483, 1501, 1513, 1530, 1681, 1760, 2985, 2988, 3002, 3025, 3054, 3061, 3102, 3148, 3445
Zero-point energy: 3.832 eV
Entropy at 298.15 K (vibrations below 60 cm^-1 counted as 60): 390.5 J/(mol K)
Rotational constants (GHz): 5.673, 0.981, 0.865

COCCC(=N)Cl, C4H8ClNO

Frequencies (harmonic, cm-1): 45, 82, 102, 207, 250, 296, 377, 433, 458, 591, 630, 849, 902, 916, 1039, 1062, 1098, 1175, 1187, 1209, 1243, 1270, 1294, 1371, 1425, 1463, 1482, 1501, 1512, 1529, 1727, 2992, 2998, 3032, 3053, 3062, 3131, 3146, 3505
Zero-point energy: 3.326 eV
Entropy at 298.15 K (vibrations below 60 cm^-1 counted as 60): 378.1 J/(mol K)
Rotational constants (GHz): 3.346, 1.270, 1.134